Computed reaction energies (isolated molecules, 298.15 K, machine-learned potential, ±0.8 kcal/mol)

reaction	type	ΔH (kcal/mol)	ΔG (kcal/mol)
CC(C)c1cccc(Cc2ccccc2)c1 + O[N+](=O)[O-] (nitric acid) → CC(C)c1cccc(Cc2cccc([N+](=O)[O-])c2)c1 + O (water)	nitration of the aromatic ring with nitric acid	-30.9	-29.1
COc1ccc(C(=N)CNC(C)=O)cc1 + C (methane) → CC (ethane) + COc1ccc(C(=N)CNC=O)cc1	exchange of groups with methane	8.8	8.5
CC(CC(C)(C)C)C(=O)N=[N+]=[N-] + C (methane) → CC(C)C (isobutane) + CCC(C)C(=O)N=[N+]=[N-]	exchange of groups with methane	4.1	1.5